Geometry and vibrations of CC(C)(C)[C@H]1CC[C@H](O)C1, C9H18O, computed (gas phase, Å, at the energy minimum)

Frequencies (harmonic, cm-1): 36, 95, 157, 213, 223, 253, 269, 291, 293, 322, 357, 382, 398, 422, 455, 498, 631, 683, 778, 836, 856, 882, 933, 947, 948, 957, 959, 981, 1017, 1032, 1041, 1065, 1072, 1108, 1166, 1195, 1221, 1239, 1250, 1263, 1295, 1317, 1326, 1340, 1350, 1374, 1379, 1401, 1403, 1421, 1429, 1477, 1484, 1490, 1492, 1496, 1506, 1514, 1518, 1524, 3023, 3026, 3027, 3032, 3040, 3042, 3059, 3072, 3086, 3096, 3099, 3103, 3105, 3107, 3110, 3117, 3119, 3840
Zero-point energy: 162.1 kcal/mol
Entropy at 298.15 K (vibrations below 60 cm^-1 counted as 60): 423.2 J/(mol K)
Rotational constants (GHz): 2.357, 0.859, 0.802

28
CC(C)(C)[C@H]1CC[C@H](O)C1 C9H18O
C -0.42 -2.29 0.73
C -0.48 -0.78 0.97
C -1.81 -0.45 1.64
C 0.66 -0.38 1.91
C -0.40 -0.05 -0.38
C -0.39 1.50 -0.30
C 0.91 1.95 -0.99
C 1.17 0.86 -2.01
O 0.25 0.93 -3.10
C 0.84 -0.41 -1.24
H 0.54 -2.59 0.30
H -0.54 -2.83 1.67
H -1.21 -2.60 0.05
H -1.91 -0.98 2.58
H -1.91 0.62 1.84
H -2.64 -0.74 0.99
H 0.55 -0.90 2.87
H 1.64 -0.64 1.51
H 0.66 0.69 2.13
H -1.28 -0.35 -0.94
H -0.44 1.87 0.73
H -1.25 1.91 -0.82
H 0.84 2.94 -1.44
H 1.73 1.97 -0.28
H 2.19 0.86 -2.39
H 0.35 1.78 -3.52
H 1.69 -0.65 -0.60
H 0.67 -1.25 -1.90